**Bonds broken and formed (calculated, gas phase, 298.15 K, bond dissociation enthalpies in kJ/mol, machine-learned potential, ±2 kJ/mol)**

CCC(C)=NO + bromine, BrBr → CC(CBr)=NO + bromomethane, CBr
Broken: C-C in CCC(C)=NO 319.4, Br-Br in bromine, BrBr 192.5
Formed: C-Br in CC(CBr)=NO 238.2, C-Br in bromomethane, CBr 293.5
ΔH = 511.9 - 531.7 = -19.8 kJ/mol

CCCC(=NO)B(O)O + hydrogen bromide, Br → ON=C(CCCBr)B(O)O + hydrogen, [H][H]
Broken: C-H in CCCC(=NO)B(O)O 426.0, Br-H in hydrogen bromide, Br 364.7
Formed: C-Br in ON=C(CCCBr)B(O)O 296.2, H-H in hydrogen, [H][H] 435.4
ΔH = 790.7 - 731.6 = 59.1 kJ/mol

COCC(C)=NO + hydrogen fluoride, F → CC(F)=NO + dimethyl ether, COC
Broken: C-C in COCC(C)=NO 386.8, F-H in hydrogen fluoride, F 570.3
Formed: C-F in CC(F)=NO 506.0, C-H in dimethyl ether, COC 402.0
ΔH = 957.1 - 908.0 = 49.1 kJ/mol

COCC(CCF)=NO + hydrogen chloride, Cl → COCC(CCCl)=NO + hydrogen fluoride, F
Broken: C-F in COCC(CCF)=NO 474.6, Cl-H in hydrogen chloride, Cl 431.1
Formed: C-Cl in COCC(CCCl)=NO 356.2, F-H in hydrogen fluoride, F 570.3
ΔH = 905.7 - 926.5 = -20.8 kJ/mol